**Reaction thermochemistry (calculated, gas phase, 298.15 K, ±0.8 kcal/mol)**

reaction: heat of reaction (kcal/mol)
CC(CCO)CS(C)(=O)=O + C -> CCCO + CCCS(C)(=O)=O: 6.3
CC(CCO)CS(C)(=O)=O -> CC(CC=O)CS(C)(=O)=O + [H][H]: 17.7
CC(CCO)CS(C)(=O)=O -> C=CC(C)CS(C)(=O)=O + O: 10.8
CC(CCO)CS(C)(=O)=O + ClCl -> CC(CS(C)(=O)=O)C(Cl)CO + Cl: -32.0
CC(CCO)CS(C)(=O)=O + C -> CCCCO + CCS(C)(=O)=O: 6.3
CC(CCO)CS(C)(=O)=O + ClCl -> CS(=O)(=O)CC(CCl)CCO + Cl: -28.7
CC(CCO)C[N+](=O)[O-] + C -> CCC(C)C[N+](=O)[O-] + CO: 6.1
CC(CCO)C[N+](=O)[O-] + ClCl -> CC(Cl)(CCO)C[N+](=O)[O-] + Cl: -28.9
CC(CCO)C[N+](=O)[O-] -> CC(CC=O)C[N+](=O)[O-] + [H][H]: 16.5
CC(CCO)C[N+](=O)[O-] + 3 [H][H] -> CC(CN)CCO + 2 O: -104.5
CC(CCO)C[N+](=O)[O-] + ClCl -> CC(CCO)C(Cl)[N+](=O)[O-] + Cl: -24.5
CC(CCO)C[N+](=O)[O-] + C -> CCCO + CCC[N+](=O)[O-]: 4.4
CC(CCO)C[N+](=O)[O-] -> C=CC(C)C[N+](=O)[O-] + O: 8.9
CC(CCc1ccccc1)CC(=O)O + CN -> CNC(=O)CC(C)CCc1ccccc1 + O: -6.8
CC(CCc1ccccc1)CC(=O)O + O[N+](=O)[O-] -> CC(CCc1cccc([N+](=O)[O-])c1)CC(=O)O + O: -30.8
CC(CCc1ccccc1)CC(=O)O + O[N+](=O)[O-] -> CC(CCc1ccc([N+](=O)[O-])cc1)CC(=O)O + O: -31.2
CC(CCc1ccccc1)CC(=O)O + C -> CCC(=O)O + CCCCc1ccccc1: 3.9
CC(CCc1ccccc1)CC(=O)O -> CC(C)CCc1ccccc1 + O=C=O: -6.5
CC(CCc1ccccc1)CC(=O)O + ClCl -> CC(CC(=O)O)CC(Cl)c1ccccc1 + Cl: -30.5
CC(CCc1ccccc1)CC(=O)O + CO -> COC(=O)CC(C)CCc1ccccc1 + O: -4.9
CC(CCc1ccccc1)CC(=O)O + ClCl -> CC(CCc1cccc(Cl)c1)CC(=O)O + Cl: -29.6
CC(CCc1ccccc1)CC(C)(C)C + ClCl -> CC(CCc1cccc(Cl)c1)CC(C)(C)C + Cl: -29.8
CC(CCc1ccccc1)CC(C)(C)C + ClCl -> CC(C)(C)CC(CCl)CCc1ccccc1 + Cl: -29.5
CC(CCc1ccccc1)CC(C)(C)C + ClCl -> CC(CCc1ccccc1Cl)CC(C)(C)C + Cl: -30.2
CC(CCc1ccccc1)CC(C)(C)C + O[N+](=O)[O-] -> CC(CCc1ccccc1[N+](=O)[O-])CC(C)(C)C + O: -28.3
CC(CCc1ccccc1)CC(C)(C)C + ClCl -> CC(CC(C)(C)C)C(Cl)Cc1ccccc1 + Cl: -31.0
CC(CCc1ccccc1)CC(C)(C)C + O[N+](=O)[O-] -> CC(CCc1cccc([N+](=O)[O-])c1)CC(C)(C)C + O: -30.4
CC(CCc1ccccc1)CC(C)(C)C + C -> CC(C)(C)C + CC(C)CCc1ccccc1: -0.2